Electron affinities of radicals (calculated, gas phase, 298.15 K, machine-learned potential, ±3 kJ/mol):

| radical | anion | electron affinity (kJ/mol) |
| --- | --- | --- |
| C#Cc1cc2c(Cl)cnc(NC([CH2])=O)c2c(CNC=O)c1C | C#Cc1cc2c(Cl)cnc(NC([CH2-])=O)c2c(CNC=O)c1C | 275.3 |
| C#Cc1cc2c(Cl)cnc([N]C(C)=O)c2c(CNC=O)c1C | C#Cc1cc2c(Cl)cnc([N-]C(C)=O)c2c(CNC=O)c1C | 337.7 |
| [C]#Cc1cc2c(Cl)cnc(NC(C)=O)c2c(CNC=O)c1C | [C-]#Cc1cc2c(Cl)cnc(NC(C)=O)c2c(CNC=O)c1C | 370.2 |
| C#Cc1cc2c(Cl)cnc(NC(C)=O)c2c(C[N]C=O)c1C | C#Cc1cc2c(Cl)cnc(NC(C)=O)c2c(C[N-]C=O)c1C | 373.4 |